## Computed reaction thermochemistry (gas phase, 298.15 K, from a machine-learned potential, ±3 kJ/mol)

reaction	type	ΔH (kJ/mol)	ΔG (kJ/mol)
CC(C)(C)C1CC(S)CCC1=O + [H][H] (hydrogen) -> CC(C)(C)C1CC(S)CCC1O	hydrogenation of the C=O bond	-61.2	-22.8
CC(C)(C)C1CC(S)CCC1=O + C (methane) -> CC(C)C (isobutane) + CC1CC(S)CCC1=O	exchange of groups with methane	7.2	-3.1
CC(C)(C)C1CC(S)CCC1=O + ClCl (chlorine) -> CC(C)(C)C1(Cl)CC(S)CCC1=O + Cl (hydrogen chloride)	chlorination of a saturated carbon	-119.9	-115.4
CC(C)(C)C1CC(S)CCC1=O + O (water) -> CC(C)(C)C1CC(S)CCC1(O)O	hydration of the carbonyl group	-9.8	40.5
CC(C)(C)C1CC(S)CCC1=O + CN (methylamine) -> CN=C1CCC(S)CC1C(C)(C)C + O (water)	imine formation with methylamine	3.6	9.0
CC(C)(C)C1CC(S)CCC1=O + C#N (hydrogen cyanide) -> CC(C)(C)C1CC(S)CCC1(O)C#N	addition of hydrogen cyanide to the carbonyl group	-38.1	11.3
CC(C)(C)C1CC(S)CCC1=O + CO (methanol) -> COC1(O)CCC(S)CC1C(C)(C)C	addition of methanol to the carbonyl group	-20.4	36.4
CC(C)(C)C1CC(S)CCC1=O + ClCl (chlorine) -> CC(C)(CCl)C1CC(S)CCC1=O + Cl (hydrogen chloride)	chlorination of a saturated carbon	-124.2	-121.0